**Computed proton affinity by substituent (isolated molecules, 298.15 K, from a machine-learned potential, ±0.6 kcal/mol)**

substituent: molecule, product, proton affinity (kcal/mol)
cyano: CC(=O)C(N)C(=O)NCC#N, CC(=O)C([NH3+])C(=O)NCC#N, 213.6
chloro: CC(=O)C(N)C(=O)NCCl, CC(=O)C([NH3+])C(=O)NCCl, 216.0
methylthio: CSCNC(=O)C(N)C(C)=O, CSCNC(=O)C([NH3+])C(C)=O, 219.7
tert-butyl: CC(=O)C(N)C(=O)NCC(C)(C)C, CC(=O)C([NH3+])C(=O)NCC(C)(C)C, 222.0
cyclopropyl: CC(=O)C(N)C(=O)NCC1CC1, CC(=O)C([NH3+])C(=O)NCC1CC1, 222.3